# Deprotonation enthalpies (calculated, gas phase, 298.15 K, machine-learned potential, ±2 kJ/mol)

## CC(C)CNC(=O)COS(=O)(=O)O

{"ion_formed": "CC(C)CNC(=O)COS(=O)(=O)[O-]", "atom": "O", "deprotonation_enthalpy_kj_per_mol": 1275}

## CC(C)CNC(=O)COS(C)(=O)=O

{"ion_formed": "CC(C)C[N-]C(=O)COS(C)(=O)=O", "atom": "N", "deprotonation_enthalpy_kj_per_mol": 1437}
{"ion_formed": "[CH2-]S(=O)(=O)OCC(=O)NCC(C)C", "atom": "C", "deprotonation_enthalpy_kj_per_mol": 1470}
{"ion_formed": "CC(C)CNC(=O)[CH-]OS(C)(=O)=O", "atom": "C", "deprotonation_enthalpy_kj_per_mol": 1525}

## CC(C)CNC(=O)CS

{"ion_formed": "CC(C)CNC(=O)C[S-]", "atom": "S", "deprotonation_enthalpy_kj_per_mol": 1421}
{"ion_formed": "CC(C)C[N-]C(=O)CS", "atom": "N", "deprotonation_enthalpy_kj_per_mol": 1472}
{"ion_formed": "CC(C)CNC(=O)[CH-]S", "atom": "C", "deprotonation_enthalpy_kj_per_mol": 1514}

## CC(C)CNC(=O)CS(C)(=O)=O

{"ion_formed": "CC(C)CNC(=O)[CH-]S(C)(=O)=O", "atom": "C", "deprotonation_enthalpy_kj_per_mol": 1440}
{"ion_formed": "CC(C)C[N-]C(=O)CS(C)(=O)=O", "atom": "N", "deprotonation_enthalpy_kj_per_mol": 1447}
{"ion_formed": "[CH2-]S(=O)(=O)CC(=O)NCC(C)C", "atom": "C", "deprotonation_enthalpy_kj_per_mol": 1492}

## CCC(=O)NC

{"ion_formed": "CCC(=O)[N-]C", "atom": "N", "deprotonation_enthalpy_kj_per_mol": 1511}
{"ion_formed": "C[CH-]C(=O)NC", "atom": "C", "deprotonation_enthalpy_kj_per_mol": 1583}

## CCC(=O)NCC(=O)O

{"ion_formed": "CCC(=O)NCC(=O)[O-]", "atom": "O", "deprotonation_enthalpy_kj_per_mol": 1389}
{"ion_formed": "CCC(=O)[N-]CC(=O)O", "atom": "N", "deprotonation_enthalpy_kj_per_mol": 1417}
{"ion_formed": "CCC(=O)N[CH-]C(=O)O", "atom": "C", "deprotonation_enthalpy_kj_per_mol": 1494}

## CCC(=O)NCC(=O)OC

{"ion_formed": "CCC(=O)[N-]CC(=O)OC", "atom": "N", "deprotonation_enthalpy_kj_per_mol": 1488}
{"ion_formed": "CCC(=O)N[CH-]C(=O)OC", "atom": "C", "deprotonation_enthalpy_kj_per_mol": 1508}
{"ion_formed": "C[CH-]C(=O)NCC(=O)OC", "atom": "C", "deprotonation_enthalpy_kj_per_mol": 1564}